Computed acidities (gas phase, 298.15 K, ±0.5 kcal/mol):

COC(N)c1nn[nH]n1:

ion formed	atom	deprotonation enthalpy (kcal/mol)
COC(N)c1nn[n-]n1	N	327.4
COC([NH-])c1nn[nH]n1	N	377.2

CN(CCN)C(=O)CF:

ion formed	atom	deprotonation enthalpy (kcal/mol)
CN(CCN)C(=O)[CH-]F	C	372.9
CN(CC[NH-])C(=O)CF	N	381.3